Relaxed molecules: calculated positions (Å); atoms in the order of the SMILES, hydrogens last

## COC(=O)C[C@H](N)CN

C1: at (0.627, 0.438, -3.688)
O2: at (-0.152, 0.568, -2.493)
C3: at (0.475, 0.181, -1.373)
O4: at (1.612, -0.229, -1.366)
C5: at (-0.419, 0.320, -0.173)
C6: at (0.307, 0.087, 1.142)
N7: at (0.720, -1.314, 1.232)
C8: at (-0.604, 0.396, 2.322)
N9: at (-1.812, -0.418, 2.256)
H10: at (-0.015, 0.776, -4.493)
H11: at (0.920, -0.598, -3.838)
H12: at (1.521, 1.054, -3.625)
H13: at (-1.240, -0.389, -0.275)
H14: at (-0.865, 1.315, -0.197)
H15: at (1.160, 0.775, 1.190)
H16: at (1.246, -1.456, 2.086)
H17: at (1.351, -1.519, 0.467)
H18: at (-0.024, 0.246, 3.241)
H19: at (-0.887, 1.450, 2.290)
H20: at (-2.374, -0.291, 3.085)
H21: at (-1.545, -1.393, 2.211)

Bonds of each atom but hydrogen, with their lengths:
C1: O2 1.432, H10 1.084, H11 1.087, H12 1.088
O2: C1 1.432, C3 1.341
C3: O2 1.341, O4 1.209, C5 1.503
O4: C3 1.209
C5: C3 1.503, C6 1.520, H13 1.090, H14 1.091
C6: C5 1.520, N7 1.463, C8 1.522, H15 1.097
N7: C6 1.463, H16 1.013, H17 1.013
C8: C6 1.522, N9 1.458, H18 1.097, H19 1.092
N9: C8 1.458, H20 1.010, H21 1.012

C6 [C@H]: H15, N7, C8 anticlockwise seen from C5

## NC(=O)C/N=C/B(O)O

N1: at (-1.281, -0.448, 2.152)
C2: at (-1.618, 0.754, 1.638)
O3: at (-2.224, 1.611, 2.250)
C4: at (-1.210, 0.982, 0.190)
N5: at (-0.268, -0.003, -0.308)
C6: at (0.760, 0.418, -0.940)
B7: at (1.765, -0.663, -1.498)
O8: at (1.476, -1.979, -1.356)
O9: at (2.900, -0.249, -2.111)
H10: at (-0.774, -1.109, 1.594)
H11: at (-1.543, -0.660, 3.097)
H12: at (-0.840, 2.007, 0.108)
H13: at (-2.127, 0.903, -0.395)
H14: at (0.922, 1.492, -1.085)
H15: at (0.624, -2.072, -0.917)
H16: at (3.438, -0.983, -2.417)

Bonds of each atom but hydrogen, with their lengths:
N1: C2 1.350, H10 1.003, H11 1.003
C2: N1 1.350, O3 1.215, C4 1.522
O3: C2 1.215
C4: C2 1.522, N5 1.451, H12 1.093, H13 1.091
N5: C4 1.451, C6 1.278
C6: N5 1.278, B7 1.578, H14 1.096
B7: C6 1.578, O8 1.355, O9 1.355
O8: B7 1.355, H15 0.963
O9: B7 1.355, H16 0.960

N5=C6 E: C4 and B7 on opposite sides

## CC/C(=N/C)OC

C1: at (-0.412, -1.139, -2.052)
C2: at (-0.164, -1.143, -0.554)
C3: at (0.017, 0.237, 0.012)
N4: at (-0.039, 1.266, -0.721)
C5: at (0.153, 2.552, -0.068)
O6: at (0.249, 0.364, 1.353)
C7: at (0.307, -0.797, 2.167)
H8: at (-1.304, -0.567, -2.292)
H9: at (-0.538, -2.159, -2.411)
H10: at (0.419, -0.678, -2.578)
H11: at (-0.996, -1.629, -0.036)
H12: at (0.722, -1.739, -0.320)
H13: at (-0.607, 2.729, 0.695)
H14: at (1.126, 2.610, 0.422)
H15: at (0.088, 3.337, -0.816)
H16: at (1.116, -1.462, 1.866)
H17: at (-0.635, -1.344, 2.156)
H18: at (0.497, -0.440, 3.174)

Bonds of each atom but hydrogen, with their lengths:
C1: C2 1.518, H8 1.086, H9 1.089, H10 1.086
C2: C1 1.518, C3 1.503, H11 1.094, H12 1.093
C3: C2 1.503, N4 1.265, O6 1.367
N4: C3 1.265, C5 1.455
C5: N4 1.455, H13 1.091, H14 1.091, H15 1.086
O6: C3 1.367, C7 1.419
C7: O6 1.419, H16 1.090, H17 1.089, H18 1.085

C3=N4 Z: O6 and C5 on the same side

## Fc1ccc(/C=C\[C@H]2C[C@H]2[SiH3])cc1

F1: at (-3.341, 2.221, -3.235)
C2: at (-2.394, 1.999, -2.308)
C3: at (-1.500, 3.011, -2.009)
C4: at (-0.529, 2.772, -1.047)
C5: at (-0.432, 1.536, -0.400)
C6: at (0.614, 1.332, 0.614)
C7: at (1.305, 0.205, 0.841)
C8: at (1.214, -1.051, 0.070)
C9: at (2.270, -2.098, 0.248)
C10: at (0.876, -2.369, 0.767)
Si11: at (0.525, -2.451, 2.585)
C12: at (-1.368, 0.547, -0.720)
C13: at (-2.352, 0.770, -1.675)
H14: at (-1.574, 3.960, -2.519)
H15: at (0.176, 3.555, -0.798)
H16: at (0.857, 2.199, 1.216)
H17: at (2.032, 0.218, 1.645)
H18: at (0.805, -0.952, -0.926)
H19: at (2.597, -2.641, -0.625)
H20: at (3.044, -1.894, 0.975)
H21: at (0.292, -3.045, 0.153)
H22: at (-0.795, -1.869, 2.901)
H23: at (1.565, -1.714, 3.330)
H24: at (0.534, -3.860, 3.028)
H25: at (-1.343, -0.398, -0.195)
H26: at (-3.083, 0.015, -1.922)

Bonds of each atom but hydrogen, with their lengths:
F1: C2 1.344
C2: F1 1.344, C3 1.383, C13 1.383
C3: C2 1.383, C4 1.388, H14 1.080
C4: C3 1.388, C5 1.398, H15 1.083
C5: C4 1.398, C6 1.471, C12 1.399
C6: C5 1.471, C7 1.341, H16 1.083
C7: C6 1.341, C8 1.477, H17 1.084
C8: C7 1.477, C9 1.498, C10 1.529, H18 1.081
C9: C8 1.498, C10 1.512, H19 1.079, H20 1.081
C10: C8 1.529, C9 1.512, Si11 1.853, H21 1.084
Si11: C10 1.853, H22 1.477, H23 1.476, H24 1.477
C12: C5 1.399, C13 1.389, H25 1.081
C13: C2 1.383, C12 1.389, H26 1.080

C6=C7 Z: C5 and C8 on the same side

## C=C(O)/C=C\c1cccs1

C1: at (1.619, -2.758, -1.104)
C2: at (1.138, -1.621, -0.580)
O3: at (1.372, -0.449, -1.230)
C4: at (0.423, -1.637, 0.693)
C5: at (-0.252, -0.657, 1.324)
C6: at (-0.582, 0.678, 0.823)
C7: at (-1.112, 1.048, -0.392)
C8: at (-1.361, 2.443, -0.490)
C9: at (-1.034, 3.111, 0.655)
S10: at (-0.420, 2.054, 1.850)
H11: at (1.469, -3.692, -0.589)
H12: at (2.157, -2.750, -2.039)
H13: at (0.938, 0.273, -0.766)
H14: at (0.489, -2.587, 1.206)
H15: at (-0.618, -0.880, 2.318)
H16: at (-1.337, 0.333, -1.169)
H17: at (-1.772, 2.923, -1.365)
H18: at (-1.115, 4.167, 0.854)

Bonds of each atom but hydrogen, with their lengths:
C1: C2 1.341, H11 1.077, H12 1.079
C2: C1 1.341, O3 1.360, C4 1.460
O3: C2 1.360, H13 0.962
C4: C2 1.460, C5 1.347, H14 1.082
C5: C4 1.347, C6 1.464, H15 1.082
C6: C5 1.464, C7 1.376, S10 1.725
C7: C6 1.376, C8 1.420, H16 1.080
C8: C7 1.420, C9 1.365, H17 1.079
C9: C8 1.365, S10 1.709, H18 1.078
S10: C6 1.725, C9 1.709

C4=C5 Z: C2 and C6 on the same side

## OB(O)OCc1ccccc1

O1: at (0.714, -2.307, -0.511)
B2: at (0.901, -2.285, 0.847)
O3: at (0.805, -3.451, 1.544)
O4: at (1.194, -1.170, 1.581)
C5: at (1.497, 0.056, 0.938)
C6: at (0.320, 0.647, 0.204)
C7: at (0.480, 1.193, -1.067)
C8: at (-0.605, 1.747, -1.742)
C9: at (-1.861, 1.748, -1.150)
C10: at (-2.030, 1.196, 0.118)
C11: at (-0.946, 0.651, 0.792)
H12: at (0.617, -1.441, -0.912)
H13: at (0.558, -4.175, 0.969)
H14: at (1.823, 0.733, 1.726)
H15: at (2.332, -0.073, 0.246)
H16: at (1.458, 1.188, -1.532)
H17: at (-0.469, 2.167, -2.728)
H18: at (-2.707, 2.170, -1.674)
H19: at (-3.007, 1.193, 0.579)
H20: at (-1.075, 0.212, 1.773)

Bonds of each atom but hydrogen, with their lengths:
O1: B2 1.371, H12 0.959
B2: O1 1.371, O3 1.362, O4 1.367
O3: B2 1.362, H13 0.957
O4: B2 1.367, C5 1.417
C5: O4 1.417, C6 1.508, H14 1.089, H15 1.092
C6: C5 1.508, C7 1.393, C11 1.396
C7: C6 1.393, C8 1.393, H16 1.083
C8: C7 1.393, C9 1.389, H17 1.080
C9: C8 1.389, C10 1.393, H18 1.081
C10: C9 1.393, C11 1.388, H19 1.080
C11: C6 1.396, C10 1.388, H20 1.082